Geometry and vibrations, calculated (gas phase, Å, at the energy minimum)

CSCC(=O)/C=C(/O)[S@](C)=O, C6H10O3S2

Frequencies (harmonic, cm-1): 23, 35, 79, 121, 133, 153, 174, 182, 201, 234, 288, 316, 350, 357, 386, 534, 576, 608, 619, 689, 699, 730, 791, 834, 860, 883, 958, 963, 981, 986, 1009, 1040, 1106, 1211, 1228, 1244, 1325, 1364, 1382, 1455, 1459, 1472, 1474, 1486, 1500, 1635, 1720, 3048, 3059, 3067, 3135, 3140, 3151, 3161, 3171, 3192, 3203
Zero-point energy: 98.9 kcal/mol
Entropy at 298.15 K (vibrations below 60 cm^-1 counted as 60): 476.0 J/(mol K)
Rotational constants (GHz): 1.671, 0.436, 0.416

21
CSCC(=O)/C=C(/O)[S@](C)=O C6H10O3S2
C 0.6452 -0.4021 0.5718
S -1.0521 1.7483 -0.9861
H -0.0853 3.8360 -0.5431
O -2.8473 0.7277 0.5662
S 0.9314 -3.0856 0.2270
H -3.1478 1.4120 -0.0964
C -0.7604 -0.3216 0.9309
C -0.3184 2.9884 0.0966
H 0.5809 2.5857 0.5493
O 1.1782 0.4185 -0.1698
C 1.4311 -1.5783 1.0923
H 0.8459 -1.7798 -1.8093
C -1.5594 0.5836 0.3355
H 2.4939 -1.3931 0.9539
C 1.4174 -2.6309 -1.4472
H -1.1853 -1.0175 1.6399
H -1.0679 3.2667 0.8334
H 1.2168 -1.7570 2.1455
H 1.2100 -3.4956 -2.0726
H 2.4803 -2.4040 -1.4862
O -2.4071 2.2987 -1.3316

CSCC(=O)/C=C(\O)[S@](C)=O, C6H10O3S2

Frequencies (harmonic, cm-1): 30, 43, 76, 93, 123, 141, 170, 191, 221, 245, 264, 291, 338, 375, 395, 448, 574, 618, 679, 690, 734, 792, 831, 846, 878, 899, 944, 958, 980, 984, 1014, 1102, 1131, 1137, 1236, 1260, 1328, 1364, 1407, 1426, 1458, 1459, 1471, 1473, 1489, 1625, 1682, 3049, 3049, 3073, 3140, 3144, 3151, 3161, 3166, 3192, 3226
Zero-point energy: 99.0 kcal/mol
Entropy at 298.15 K (vibrations below 60 cm^-1 counted as 60): 480.5 J/(mol K)
Rotational constants (GHz): 1.559, 0.401, 0.373

21
CSCC(=O)/C=C(\O)[S@](C)=O C6H10O3S2
H -0.8693 0.8800 3.5295
C 0.9531 -0.5859 -0.7385
O 1.0444 -1.6706 -0.1483
H 1.4357 0.3451 -2.6149
H -1.6534 1.7431 2.1578
C 0.7664 0.6359 1.3318
H -2.3674 -2.1768 -2.6075
C 0.9490 -0.5533 -2.2398
C 0.8022 0.6633 -0.0169
H -1.2448 -2.2349 -1.2339
H -1.1762 2.6394 3.6306
C -0.9338 1.8109 2.9707
O 0.8470 -0.4458 2.0924
H -0.7505 -2.8781 -2.8169
C -1.3240 -2.1053 -2.3102
H 0.7224 1.6137 -0.5217
H 1.4377 -1.4415 -2.6343
H 0.9479 -1.1999 1.4522
S -0.7652 -0.4696 -2.8158
O 0.4995 3.2565 1.2727
S 0.6791 2.1740 2.2609

CC(C)(C)c1[nH]nc2cccnc12, C10H13N3

Frequencies (harmonic, cm-1): 45, 97, 144, 222, 231, 250, 284, 304, 310, 314, 349, 393, 441, 448, 512, 549, 595, 604, 668, 679, 703, 777, 790, 814, 846, 929, 949, 952, 960, 970, 992, 1024, 1047, 1060, 1075, 1140, 1170, 1225, 1247, 1248, 1293, 1325, 1371, 1396, 1400, 1402, 1410, 1428, 1444, 1485, 1498, 1500, 1508, 1516, 1528, 1536, 1578, 1586, 1654, 3022, 3029, 3032, 3095, 3104, 3106, 3113, 3127, 3130, 3166, 3195, 3212, 3660
Zero-point energy: 137.5 kcal/mol
Entropy at 298.15 K (vibrations below 60 cm^-1 counted as 60): 431.9 J/(mol K)
Rotational constants (GHz): 1.591, 0.633, 0.502

26
CC(C)(C)c1[nH]nc2cccnc12 C10H13N3
C -0.1307 0.5558 -0.1328
H 0.7139 2.5675 2.5174
C 0.3243 2.3653 1.5204
H -0.0482 0.2961 3.2735
C -0.8267 -0.3096 -2.0804
C -0.2590 -0.6550 -0.8231
C 1.8555 0.3997 1.3194
C 0.3987 0.8670 1.2376
H 0.0735 -3.8583 -1.0597
H -1.5071 -1.1219 -3.9868
C -0.4362 0.1050 2.2718
H -0.3946 -0.9654 2.0778
H -0.7047 2.7293 1.4904
N 0.0694 -1.9174 -0.4369
H 2.4749 0.9319 0.5969
H 1.9229 -0.6672 1.1141
H -1.4787 0.4229 2.2394
H 2.2491 0.5908 2.3187
N -0.6098 1.4737 -0.9957
N -1.0430 1.0111 -2.1841
C -0.7438 -2.6016 -2.6244
H 0.9245 2.9381 0.8109
H -0.9001 -3.4438 -3.2832
H -0.6672 2.4624 -0.8270
C -0.1785 -2.8420 -1.3361
C -1.0783 -1.3344 -3.0181

COC(=O)C/C=C/c1cccc(N(C)C)c1, C13H17NO2

Frequencies (harmonic, cm-1): 18, 20, 40, 54, 88, 104, 135, 151, 169, 174, 195, 206, 266, 276, 285, 301, 330, 393, 420, 458, 490, 496, 552, 588, 613, 630, 695, 709, 744, 780, 825, 868, 886, 896, 927, 963, 979, 991, 1003, 1024, 1032, 1086, 1112, 1126, 1135, 1155, 1182, 1185, 1188, 1197, 1220, 1238, 1248, 1273, 1306, 1328, 1349, 1357, 1380, 1400, 1449, 1462, 1477, 1480, 1492, 1497, 1497, 1504, 1509, 1520, 1534, 1540, 1625, 1653, 1713, 1795, 2981, 2987, 3026, 3066, 3087, 3088, 3111, 3134, 3136, 3143, 3149, 3178, 3179, 3180, 3194, 3222, 3226
Zero-point energy: 174.5 kcal/mol
Entropy at 298.15 K (vibrations below 60 cm^-1 counted as 60): 550.7 J/(mol K)
Rotational constants (GHz): 1.057, 0.198, 0.170

33
COC(=O)C/C=C/c1cccc(N(C)C)c1 C13H17NO2
C 4.1787 -3.8666 -2.4126
H 0.1877 -0.9867 -1.3151
H 4.6434 -4.8413 -2.3204
H -1.2756 2.6653 -1.5658
H -2.7185 0.5749 3.8248
N -1.0987 3.2226 0.4798
C -1.5344 -0.4958 2.3945
H -3.0730 4.0032 0.6229
H 0.9670 -3.7908 -0.2715
C 2.1866 -2.8515 -1.7474
H -0.1374 -2.4631 1.3432
C -1.2727 1.9879 1.0941
C -0.6792 0.8309 0.5720
C -2.1420 0.6404 2.9125
C 0.8518 -3.0679 -1.0769
O 2.9155 -3.9790 -1.7471
H -2.5141 2.7263 2.7078
C -0.6224 3.2281 -0.8877
H -1.7850 5.1606 0.2405
O 2.5561 -1.8215 -2.2497
H 0.2120 -3.5351 -1.8325
H -0.0877 0.8884 -0.3278
H -1.9414 4.5428 1.8745
H 4.0333 -3.6064 -3.4576
H 4.7881 -3.1026 -1.9377
H -1.6337 -1.4497 2.8944
H 0.3791 2.8063 -0.9490
C -0.8077 -0.4058 1.2073
C 0.2481 -1.7900 -0.5920
C -2.0300 4.2771 0.8229
C -0.1999 -1.6245 0.6560
C -2.0273 1.8666 2.2759
H -0.5666 4.2568 -1.2322

CP(C)[C@H]1CC[C@H](c2ccc(C#N)cc2)C1, C14H18NP

Frequencies (harmonic, cm-1): 16, 29, 48, 79, 105, 124, 148, 176, 194, 202, 216, 233, 263, 276, 296, 336, 380, 408, 466, 493, 511, 549, 569, 598, 658, 689, 705, 729, 749, 785, 810, 824, 850, 853, 866, 877, 911, 933, 948, 953, 964, 970, 978, 990, 1012, 1040, 1092, 1102, 1124, 1149, 1164, 1199, 1222, 1233, 1244, 1274, 1284, 1301, 1314, 1315, 1328, 1329, 1337, 1343, 1352, 1384, 1447, 1466, 1469, 1477, 1482, 1492, 1497, 1509, 1546, 1611, 1659, 2280, 2986, 3020, 3023, 3031, 3038, 3044, 3060, 3098, 3100, 3106, 3109, 3110, 3127, 3127, 3174, 3182, 3207, 3208
Zero-point energy: 179.5 kcal/mol
Entropy at 298.15 K (vibrations below 60 cm^-1 counted as 60): 537.8 J/(mol K)
Rotational constants (GHz): 1.252, 0.185, 0.174

34
CP(C)[C@H]1CC[C@H](c2ccc(C#N)cc2)C1 C14H18NP
N 5.4905 -0.0290 -4.1582
H -4.8163 -0.7617 -0.6522
C 4.7084 -0.1399 -3.3110
H -3.7064 1.8034 2.2947
H 0.6751 0.8643 -1.3820
C -0.7820 0.7152 2.1146
H -3.2606 -1.5299 -0.9533
C -3.7378 -0.6169 -0.5994
C 3.0443 -1.2208 -0.1657
H -1.1111 1.7052 2.4285
C -1.4994 0.2095 0.8614
H -3.7118 2.0480 0.5355
H 1.1611 -1.4187 1.5636
C 3.7378 -0.2707 -2.2639
H -5.0913 1.2777 1.3427
H 4.9208 -1.6507 -1.1249
C 1.8415 -0.5188 -0.2188
C 0.6845 0.6819 1.6943
H -0.6536 -1.1106 -0.6751
H -1.4789 1.0035 0.1037
H -0.9509 -1.8839 0.8725
C 2.5353 0.4379 -2.3354
C 3.9911 -1.1030 -1.1751
H -3.4605 0.2084 -1.2583
C 1.6033 0.3107 -1.3196
H 0.8921 1.5334 1.0431
C -0.6119 -0.9581 0.4025
C -4.0058 1.3719 1.3406
P -3.2489 -0.2908 1.1422
H 2.3442 1.0803 -3.1826
H -0.9586 0.0220 2.9418
C 0.8297 -0.6291 0.8885
H 3.2429 -1.8696 0.6770
H 1.3833 0.7291 2.5284

C=C[C@H](N)S/C=C/OC(F)(F)F, C6H8F3NOS

Frequencies (harmonic, cm-1): 12, 40, 52, 57, 100, 118, 174, 260, 279, 303, 320, 333, 352, 420, 452, 477, 535, 625, 630, 635, 685, 738, 815, 854, 879, 904, 926, 937, 949, 1021, 1047, 1145, 1149, 1213, 1216, 1236, 1262, 1283, 1325, 1325, 1352, 1404, 1454, 1664, 1683, 1688, 3066, 3158, 3177, 3180, 3219, 3252, 3498, 3591
Zero-point energy: 89.3 kcal/mol
Entropy at 298.15 K (vibrations below 60 cm^-1 counted as 60): 482.0 J/(mol K)
Rotational constants (GHz): 1.610, 0.330, 0.314

20
C=C[C@H](N)S/C=C/OC(F)(F)F C6H8F3NOS
H -2.5975 1.6137 1.2610
C 0.3461 -0.8042 -1.5127
C -1.6280 1.3192 1.6426
S -1.8097 -0.9081 0.0613
N -0.1026 -0.4951 2.2255
H 0.4726 -1.8700 -1.3916
C -0.7292 2.2414 1.9815
H -2.1605 -0.6142 2.3536
C -1.4000 -0.1582 1.7176
F 1.6917 -1.9575 -3.6173
H -0.0056 -1.4983 2.2995
H -0.9579 3.2928 1.8872
F 2.9466 -0.2076 -3.6707
F 2.9554 -1.5011 -1.9473
C -0.6092 -0.0962 -0.9174
H -0.6804 0.9723 -1.0747
O 1.2237 -0.1717 -2.3763
H 0.2357 1.9682 2.3825
H 0.6173 -0.1705 1.5906
C 2.1913 -0.9549 -2.8949